Conformers, calculated (gas phase, atoms numbered as in the SMILES, hydrogens last, ±0.4 kJ/mol)

**C#CC/C=C/C[N+](=O)[O-]**

conformer,shape,ΔE (kJ/mol)
1,C2-C3-C4-C5 0°; C4-C5-C6-N7 -115°; C5-C6-N7-O8 -72°,0.0
2,C2-C3-C4-C5 -123°; C4-C5-C6-N7 116°; C5-C6-N7-O8 -113°,2.5
3,C2-C3-C4-C5 0°; C4-C5-C6-N7 0°; C5-C6-N7-O8 -89°,3.0
4,C2-C3-C4-C5 -125°; C4-C5-C6-N7 -119°; C5-C6-N7-O8 -61°,3.3
5,C2-C3-C4-C5 -122°; C4-C5-C6-N7 6°; C5-C6-N7-O8 -89°,8.6

**C(=C\CC1CC1)/CC1CC1**

conformer,shape,ΔE (kJ/mol)
1,C1-C2-C3-C4 -117°; C2-C3-C4-C5 -82°; C2-C1-C7-C8 -117°; C1-C7-C8-C9 -82°,0.0
2,C1-C2-C3-C4 -119°; C2-C3-C4-C5 -83°; C2-C1-C7-C8 4°; C1-C7-C8-C9 -84°,0.8
3,C1-C2-C3-C4 -119°; C2-C3-C4-C5 -83°; C2-C1-C7-C8 -117°; C1-C7-C8-C9 154°,1.0
4,C1-C2-C3-C4 119°; C2-C3-C4-C5 83°; C2-C1-C7-C8 -120°; C1-C7-C8-C9 83°,1.2
5,C1-C2-C3-C4 -4°; C2-C3-C4-C5 155°; C2-C1-C7-C8 -5°; C1-C7-C8-C9 155°,2.1

**C(=C\CC1CC1)/CCc1ccccc1**

conformer,shape,ΔE (kJ/mol)
1,C1-C2-C3-C4 -118°; C2-C3-C4-C5 82°; C2-C1-C7-C8 -113°; C1-C7-C8-C9 66°; C7-C8-C9-C10 -99°,0.0
2,C1-C2-C3-C4 -116°; C2-C3-C4-C5 83°; C2-C1-C7-C8 -110°; C1-C7-C8-C9 69°; C7-C8-C9-C10 83°,0.1
3,C1-C2-C3-C4 -116°; C2-C3-C4-C5 152°; C2-C1-C7-C8 -117°; C1-C7-C8-C9 59°; C7-C8-C9-C10 71°,0.2
4,C1-C2-C3-C4 -1°; C2-C3-C4-C5 83°; C2-C1-C7-C8 113°; C1-C7-C8-C9 -64°; C7-C8-C9-C10 -84°,0.6
5,C1-C2-C3-C4 -122°; C2-C3-C4-C5 -84°; C2-C1-C7-C8 -120°; C1-C7-C8-C9 -179°; C7-C8-C9-C10 80°,2.1

**C=CC/C=C\CC#N**

conformer,shape,ΔE (kJ/mol)
1,C1-C2-C3-C4 8°; C2-C3-C4-C5 -82°; C4-C5-C6-C7 123°,0.0
2,C1-C2-C3-C4 11°; C2-C3-C4-C5 -103°; C4-C5-C6-C7 -114°,0.4
3,C1-C2-C3-C4 -115°; C2-C3-C4-C5 -111°; C4-C5-C6-C7 121°,1.3
4,C1-C2-C3-C4 -118°; C2-C3-C4-C5 -114°; C4-C5-C6-C7 -119°,1.4
5,C1-C2-C3-C4 122°; C2-C3-C4-C5 -83°; C4-C5-C6-C7 -132°,2.2

**C=CC/C=C\CC(=O)N=[N+]=[N-]**

conformer,shape,ΔE (kJ/mol)
1,C1-C2-C3-C4 -115°; C2-C3-C4-C5 -112°; C4-C5-C6-C7 102°; C5-C6-C7-O8 98°; C6-C7-N9-N10 177°,0.0
2,C1-C2-C3-C4 -113°; C2-C3-C4-C5 -105°; C4-C5-C6-C7 88°; C5-C6-C7-O8 -99°; C6-C7-N9-N10 -176°,0.1
3,C1-C2-C3-C4 11°; C2-C3-C4-C5 -101°; C4-C5-C6-C7 -93°; C5-C6-C7-O8 104°; C6-C7-N9-N10 176°,0.3
4,C1-C2-C3-C4 10°; C2-C3-C4-C5 -100°; C4-C5-C6-C7 -104°; C5-C6-C7-O8 -94°; C6-C7-N9-N10 -176°,0.6

**C=CC/C=C/CC(N)=O**

conformer,shape,ΔE (kJ/mol)
1,C1-C2-C3-C4 4°; C2-C3-C4-C5 -116°; C4-C5-C6-C7 -110°; C5-C6-C7-N8 28°; C6-C7-N8-H19 -6°,0.0
2,C1-C2-C3-C4 -119°; C2-C3-C4-C5 117°; C4-C5-C6-C7 107°; C5-C6-C7-N8 -26°; C6-C7-N8-H19 -177°,0.7
3,C1-C2-C3-C4 -118°; C2-C3-C4-C5 -117°; C4-C5-C6-C7 113°; C5-C6-C7-N8 -32°; C6-C7-N8-H19 5°,0.9
4,C1-C2-C3-C4 -115°; C2-C3-C4-C5 -116°; C4-C5-C6-C7 -119°; C5-C6-C7-N8 93°; C6-C7-N8-H19 -169°,4.1
5,C1-C2-C3-C4 -118°; C2-C3-C4-C5 -117°; C4-C5-C6-C7 -127°; C5-C6-C7-N8 125°; C6-C7-N8-H19 -175°,4.3